Calculated reaction enthalpies from bond strengths (isolated molecules, 298.15 K, bond dissociation enthalpies in kJ/mol, ±2 kJ/mol)

CC(C)C1CCCC1O + CCl (chloromethane) → C (methane) + CC(C)C1CCC(Cl)C1O
Broken: H-C in CC(C)C1CCCC1O 406.4, C-Cl in CCl (chloromethane) 349.7
Formed: H-C in C (methane) 438.0, C-Cl in CC(C)C1CCC(Cl)C1O 354.2
ΔH = 756.1 - 792.2 = -36.1 kJ/mol